A distorted molecule: calculated positions (Å) and forces (eV/Å, ±0.009); atoms in the order of the SMILES, hydrogens last

# OCCO[SiH2]C(F)(F)F

Energy above the relaxed shape: 1.64 eV

atom x y z Fx Fy Fz
O1 -0.10 1.59 -0.70 0.26 -4.77 -7.15
C2 -1.32 0.91 -0.66 -1.22 5.91 -0.01
C3 -1.32 -0.36 -1.31 0.56 -1.88 -1.27
O4 -0.56 -1.24 -0.48 -0.57 -0.47 -0.69
Si5 0.95 -1.19 0.06 0.62 1.82 -0.23
C6 1.21 -0.29 1.82 -1.86 -1.27 1.49
F7 2.46 -0.46 2.24 0.37 0.56 -0.29
F8 0.46 -1.01 2.87 0.89 1.68 -2.21
F9 0.87 1.03 1.90 0.42 -1.43 0.21
H10 0.21 2.07 -0.06 1.79 3.67 6.22
H11 -1.92 1.72 -1.13 -0.77 -1.37 -0.47
H12 -1.65 1.00 0.33 -0.76 -1.23 1.59
H13 -0.99 -0.34 -2.39 0.54 0.19 1.19
H14 -2.33 -0.74 -1.47 -0.01 -0.12 0.82
H15 1.96 -0.58 -0.86 -0.42 0.10 0.26
H16 1.43 -2.49 0.27 0.15 -1.40 0.53